Geometry (calculated, isolated molecules, Å, at the energy minimum)

CC(C)(C)COC(=N)CBr, C7H14BrNO

24
CC(C)(C)COC(=N)CBr C7H14BrNO
C -0.2476 0.7607 -1.9501
C 0.3680 1.1499 -0.6088
C -0.6115 2.0065 0.1888
C 1.6607 1.9283 -0.8425
C 0.7376 -0.0953 0.1793
O -0.4534 -0.8581 0.4234
C -0.2825 -1.9960 1.1177
N 0.8481 -2.3751 1.5337
C -1.6385 -2.6423 1.2606
Br -1.5988 -4.2920 2.2563
H -1.1750 0.2082 -1.8081
H 0.4382 0.1364 -2.5251
H -0.4668 1.6526 -2.5381
H -1.5449 1.4735 0.3623
H -0.8378 2.9256 -0.3525
H -0.1890 2.2800 1.1570
H 1.4546 2.8372 -1.4081
H 2.3808 1.3354 -1.4080
H 2.1234 2.2166 0.1022
H 1.4451 -0.7179 -0.3706
H 1.1911 0.1613 1.1380
H 0.7570 -3.2554 2.0317
H -2.0448 -2.8696 0.2804
H -2.3140 -1.9706 1.7804

Rotational constants (GHz): 2.976, 0.293, 0.284

NCCC(=O)/C=C\OC(F)(F)F, C6H8F3NO2

20
NCCC(=O)/C=C\OC(F)(F)F C6H8F3NO2
N -2.5559 -1.6097 -1.1095
C -2.4340 -0.2322 -0.6394
C -0.9973 0.0635 -0.2543
C -0.5508 -0.7134 0.9595
O -1.3071 -1.4593 1.5561
C 0.8355 -0.5820 1.4665
C 1.8412 0.1561 0.9970
O 1.7125 0.9714 -0.1043
C 2.8466 1.5949 -0.5045
F 2.5490 2.3298 -1.5529
F 3.3448 2.3804 0.4483
F 3.7982 0.7266 -0.8378
H -2.5018 -2.2334 -0.3151
H -3.4604 -1.7543 -1.5358
H -3.0882 -0.0022 0.2074
H -2.7098 0.4308 -1.4588
H -0.8554 1.1264 -0.0445
H -0.3306 -0.1773 -1.0842
H 1.0481 -1.1760 2.3435
H 2.8157 0.1600 1.4629

Rotational constants (GHz): 1.828, 0.417, 0.370